Bond dissociation enthalpies (computed, gas phase, 298.15 K, from a machine-learned potential, ±0.02 eV)

CC(=O)OCC=NCC#N

bond	radicals formed	bond dissociation enthalpy (eV)
C-N	CC(=O)OCC=[N] + [CH2]C#N	2.844
C-O	CC([O])=O + [CH2]C=NCC#N	3.306
C-H	CC(=O)OCC=N[CH]C#N + [H] (hydrogen atom)	3.614
C-H	CC(=O)O[CH]C=NCC#N + [H] (hydrogen atom)	3.764
C-C	[CH2]OC(C)=O + [CH]=NCC#N	3.882
C-C	[CH3] (methyl radical) + N#CCN=CCO[C]=O	4.160
C-H	CC(=O)OC[C]=NCC#N + [H] (hydrogen atom)	4.250
C-H	[CH2]C(=O)OCC=NCC#N + [H] (hydrogen atom)	4.289
C-O	C[C]=O (acetyl radical) + N#CCN=CC[O]	4.341
C-C	[CH2]N=CCOC(C)=O + [C]#N	4.559

CC(=O)OCC=NCC(=O)O

bond	radicals formed	bond dissociation enthalpy (eV)
C-N	CC(=O)OCC=[N] + [CH2]C(=O)O	3.061
C-O	CC([O])=O + [CH2]C=NCC(=O)O	3.275
C-C	[CH2]N=CCOC(C)=O + O=[C]O	3.440
C-H	CC(=O)OCC=N[CH]C(=O)O + [H] (hydrogen atom)	3.656
C-H	CC(=O)O[CH]C=NCC(=O)O + [H] (hydrogen atom)	3.720
C-C	[CH2]OC(C)=O + [CH]=NCC(=O)O	3.897
C-C	[CH3] (methyl radical) + O=[C]OCC=NCC(=O)O	4.172
C-H	CC(=O)OC[C]=NCC(=O)O + [H] (hydrogen atom)	4.288
C-H	[CH2]C(=O)OCC=NCC(=O)O + [H] (hydrogen atom)	4.292
C-O	C[C]=O (acetyl radical) + [O]CC=NCC(=O)O	4.361
C-O	CC(=O)OCC=NC[C]=O + [OH] (hydroxyl radical)	4.777
O-H	CC(=O)OCC=NCC([O])=O + [H] (hydrogen atom)	4.813